## Conformers, calculated (gas phase, atoms numbered as in the SMILES, hydrogens last, ±0.004 eV)

### C[C@H](CC#N)[C@H]1CCC[C@H]2C[C@@H](CC(N)=O)O[C@H]2C1

conformer	shape	ΔE (eV)
1	C1-C2-C3-C4 -179°; C1-C2-C6-C7 -67°; C11-C12-C13-C14 -174°; C12-C13-C14-N15 -42°; C13-C14-N15-H39 5°; hydrogen bond N15-H···O17 2.03 Å	0.000
2	C1-C2-C3-C4 63°; C1-C2-C6-C7 -69°; C11-C12-C13-C14 -175°; C12-C13-C14-N15 -36°; C13-C14-N15-H39 -5°; hydrogen bond N15-H···O17 2.04 Å	0.033
3	C1-C2-C3-C4 63°; C1-C2-C6-C7 66°; C11-C12-C13-C14 -175°; C12-C13-C14-N15 -36°; C13-C14-N15-H39 -175°; hydrogen bond N15-H···O17 2.04 Å	0.035
4	C1-C2-C3-C4 -64°; C1-C2-C6-C7 -80°; C11-C12-C13-C14 -175°; C12-C13-C14-N15 -34°; C13-C14-N15-H39 -5°; hydrogen bond N15-H···O17 2.03 Å	0.059
5	C1-C2-C3-C4 176°; C1-C2-C6-C7 -70°; C11-C12-C13-C14 -69°; C12-C13-C14-N15 172°; C13-C14-N15-H39 7°	0.089

### C=C[C@H](OC(=O)CC#N)C(=O)O

conformer	shape	ΔE (eV)
1	C1-C2-C3-O4 -130°; C2-C3-O4-C5 173°; C3-O4-C5-O6 -5°; O4-C5-C7-C8 36°; C2-C3-C10-O11 99°	0.000
2	C1-C2-C3-O4 -127°; C2-C3-O4-C5 174°; C3-O4-C5-O6 -6°; O4-C5-C7-C8 170°; C2-C3-C10-O11 98°	0.005
3	C1-C2-C3-O4 -2°; C2-C3-O4-C5 168°; C3-O4-C5-O6 -1°; O4-C5-C7-C8 25°; C2-C3-C10-O11 -70°	0.013
4	C1-C2-C3-O4 116°; C2-C3-O4-C5 171°; C3-O4-C5-O6 -7°; O4-C5-C7-C8 169°; C2-C3-C10-O11 100°	0.046

### C[C@H](C#N)C[C@@H]1CO1

conformer	shape	ΔE (eV)
1	C1-C2-C5-C6 -174°; C2-C5-C6-C7 141°	0.000
2	C1-C2-C5-C6 -176°; C2-C5-C6-C7 -93°	0.024
3	C1-C2-C5-C6 -64°; C2-C5-C6-C7 152°	0.031
4	C1-C2-C5-C6 63°; C2-C5-C6-C7 -97°	0.061
5	C1-C2-C5-C6 -64°; C2-C5-C6-C7 -86°	0.087